# Geometry (computed, gas phase, Å, at the energy minimum)

21
C7H8N2O4
C -0.28 -1.75 1.12
H 0.88 -0.71 -0.90
O -1.90 0.71 -1.35
H 0.69 1.15 -3.04
O 0.03 -2.56 0.27
H -0.96 0.91 -3.70
C 0.21 0.66 1.82
H 0.09 -0.48 -3.32
H 1.55 2.26 1.62
C -0.40 -0.27 0.79
O 0.02 0.66 3.01
C -0.20 0.53 -3.02
C -0.75 0.48 -1.63
C 0.25 0.10 -0.53
H -0.49 -3.03 2.68
C 1.14 1.30 -0.21
H -0.66 -1.34 3.09
O 1.81 1.95 -0.97
N -0.60 -2.07 2.39
H -1.47 -0.03 0.74
N 1.04 1.53 1.15
SMILES: CC(=O)[C@H]1C(=O)NC(=O)[C@@H]1C(N)=O

28
C9H12N4O3
H 1.55 0.67 1.86
H -2.45 0.09 -2.97
H 0.59 -1.97 2.20
C 2.58 -1.44 2.85
H -2.93 -1.95 -1.16
C 0.26 0.13 0.45
H -1.39 -2.73 -1.48
H 2.83 -2.45 3.18
C 1.48 -1.49 1.81
H 1.05 4.59 0.40
N -0.35 -0.91 -0.14
C -1.97 -1.83 -1.67
C -0.05 1.47 0.05
N 1.16 -0.14 1.39
O -2.61 -0.59 -3.67
N -1.67 0.57 -1.46
C -1.27 -0.65 -1.06
H 0.19 3.90 -0.92
O 1.34 2.53 1.65
C -2.29 -1.78 -3.16
N 0.48 3.84 0.04
O -2.32 -2.78 -3.82
C -1.04 1.60 -0.90
H 1.79 -2.06 0.94
H 2.26 -0.87 3.73
H 3.48 -0.98 2.45
C 0.65 2.63 0.64
H -1.38 2.58 -1.22
SMILES: CCNc1nc(CC(=O)O)ncc1C(N)=O